Conformers (computed, isolated molecules, atoms numbered as in the SMILES, hydrogens last, machine-learned potential, ±0.004 eV)

COC(=O)C[C@H](Cl)c1ncno1:

| conformer | shape | relative energy (eV) |
| --- | --- | --- |
| 1 | C1-O2-C3-O4 0°; O2-C3-C5-C6 -169°; C3-C5-C6-Cl7 -174°; C5-C6-C8-N9 21° | 0.000 |
| 2 | C1-O2-C3-O4 0°; O2-C3-C5-C6 152°; C3-C5-C6-Cl7 -69°; C5-C6-C8-N9 17° | 0.040 |
| 3 | C1-O2-C3-O4 0°; O2-C3-C5-C6 -174°; C3-C5-C6-Cl7 -178°; C5-C6-C8-N9 -150° | 0.043 |
| 4 | C1-O2-C3-O4 2°; O2-C3-C5-C6 19°; C3-C5-C6-Cl7 -178°; C5-C6-C8-N9 21° | 0.053 |
| 5 | C1-O2-C3-O4 0°; O2-C3-C5-C6 153°; C3-C5-C6-Cl7 -70°; C5-C6-C8-N9 -132° | 0.062 |

N[C@H]1COCC[C@H]1/C=N/O:

| conformer | shape | relative energy (eV) |
| --- | --- | --- |
| 1 | H11-N1-C2-C3 79°; C6-C7-C8-N9 -115°; C8-N9-O10-H22 180°; N1 on C2 axial; C8 on C7 equatorial | 0.000 |
| 2 | H11-N1-C2-C3 -49°; C6-C7-C8-N9 9°; C8-N9-O10-H22 179°; N1 on C2 axial; C8 on C7 equatorial | 0.001 |
| 3 | H11-N1-C2-C3 -56°; C6-C7-C8-N9 118°; C8-N9-O10-H22 -179°; N1 on C2 equatorial; C8 on C7 axial | 0.060 |
| 4 | H11-N1-C2-C3 61°; C6-C7-C8-N9 -13°; C8-N9-O10-H22 -179°; N1 on C2 equatorial; C8 on C7 axial | 0.076 |